One bond to hydrogen stretched or pressed: calculated positions (Å) and forces (eV/Å, ±0.009); atoms in the order of the SMILES, hydrogens last

molecule,bond,relaxed length (Å),length (Å),"force on H, away from its neighbour (eV/Å)",energy above the relaxed shape (eV)
C=C[C@H](Br)S/C=C\C,C1–H9,1.081,0.952,6.711,0.385
O/N=C(\CC1CCC1)[C@H]1CO1,C4–H13,1.092,1.309,-3.875,0.518
CS/C=C/C=N/SC,C1–H10,1.089,1.003,3.683,0.145
CC[C@H](NC(=O)O)C(=O)O,C2–H14,1.089,0.959,6.365,0.365

C=C[C@H](Br)S/C=C\C:

atom x y z Fx Fy Fz
C1 -0.355 1.716 -3.071 5.634 3.127 0.740
C2 0.195 1.869 -1.869 0.146 0.084 -0.002
C3 -0.424 1.329 -0.629 0.004 0.000 -0.033
Br4 -0.970 2.853 0.509 -0.003 0.000 0.001
S5 0.744 0.246 0.194 -0.006 0.017 -0.013
C6 -0.256 -0.347 1.508 -0.029 0.030 0.004
C7 -0.105 -1.554 2.061 0.019 -0.033 0.004
C8 0.876 -2.596 1.632 -0.028 0.014 0.032
H9 -1.182 1.258 -3.182 -5.828 -3.233 -0.784
H10 0.120 2.114 -3.955 0.079 0.036 0.046
H11 1.132 2.398 -1.742 -0.014 -0.011 0.027
H12 -1.353 0.806 -0.833 -0.009 -0.011 0.011
H13 -0.973 0.366 1.896 0.020 -0.014 -0.007
H14 -0.736 -1.783 2.911 0.004 0.004 -0.001
H15 1.714 -2.649 2.328 0.003 -0.004 0.000
H16 0.409 -3.580 1.616 -0.004 -0.007 -0.003
H17 1.273 -2.383 0.642 0.010 0.004 -0.022

O/N=C(\CC1CCC1)[C@H]1CO1:

atom x y z Fx Fy Fz
O1 2.277 1.056 1.645 -0.040 -0.027 0.001
N2 1.302 0.325 2.339 0.025 0.058 0.005
C3 0.642 -0.444 1.554 0.240 0.013 -0.121
C4 0.886 -0.577 0.082 3.205 -0.195 -0.434
C5 0.380 0.610 -0.726 0.299 -0.023 0.006
C6 -1.120 0.745 -1.078 -0.041 -0.023 -0.015
C7 -0.689 1.332 -2.439 0.006 0.001 0.001
C8 0.675 0.638 -2.241 -0.011 -0.008 0.006
C9 -0.394 -1.240 2.251 -0.013 -0.045 -0.057
C10 -1.614 -1.698 1.583 0.005 -0.009 0.029
O11 -0.535 -2.600 1.824 -0.003 0.002 0.008
H12 2.708 1.536 2.354 0.011 0.021 0.042
H13 2.179 -0.679 -0.097 -3.827 0.272 0.544
H14 0.429 -1.501 -0.274 0.171 -0.041 -0.038
H15 0.731 1.538 -0.275 -0.010 -0.015 -0.004
H16 -1.570 -0.238 -1.223 -0.009 -0.003 -0.008
H17 -1.757 1.341 -0.428 0.002 -0.001 0.015
H18 -1.275 1.069 -3.316 -0.008 -0.004 -0.001
H19 -0.588 2.415 -2.387 -0.005 0.002 0.008
H20 1.576 1.148 -2.576 0.004 0.003 0.009
H21 0.661 -0.373 -2.651 -0.002 0.003 0.008
H22 -0.415 -1.098 3.324 0.007 0.011 0.013
H23 -1.778 -1.452 0.543 -0.005 0.008 -0.015
H24 -2.500 -1.872 2.179 0.001 0.001 -0.003

CS/C=C/C=N/SC:

atom x y z Fx Fy Fz
C1 -0.744 3.121 -1.610 2.909 1.948 -0.354
S2 -0.168 3.634 0.009 0.023 0.048 0.041
C3 0.170 2.113 0.761 -0.001 0.002 -0.002
C4 0.032 0.879 0.244 0.017 -0.011 0.007
C5 0.376 -0.297 1.013 -0.013 0.027 -0.008
N6 0.248 -1.465 0.495 -0.002 -0.040 -0.014
S7 0.678 -2.788 1.454 -0.003 0.010 -0.010
C8 0.309 -4.077 0.268 0.019 -0.003 0.005
H9 -0.972 4.033 -2.156 0.059 0.012 0.007
H10 -1.574 2.564 -1.532 -3.049 -2.041 0.325
H11 0.030 2.569 -2.137 0.057 0.049 -0.010
H12 0.540 2.234 1.773 -0.003 -0.002 -0.007
H13 -0.330 0.707 -0.760 -0.003 -0.001 0.008
H14 0.742 -0.141 2.031 0.007 0.000 0.009
H15 -0.748 -4.078 0.025 -0.019 0.006 -0.007
H16 0.905 -3.942 -0.630 0.000 -0.002 0.005
H17 0.575 -5.019 0.743 0.003 -0.003 0.005

CC[C@H](NC(=O)O)C(=O)O:

atom x y z Fx Fy Fz
C1 -2.322 -0.004 0.439 -0.013 0.058 -0.103
C2 -1.109 -0.919 0.496 -0.122 2.944 -5.288
C3 0.202 -0.146 0.341 -0.015 0.009 -0.077
N4 0.290 0.466 -0.958 0.040 0.045 -0.020
C5 1.010 1.609 -1.109 -0.022 -0.043 -0.063
O6 1.404 2.320 -0.216 0.015 0.034 0.044
O7 1.199 1.881 -2.419 -0.002 -0.008 0.021
C8 1.379 -1.077 0.575 0.018 0.025 -0.082
O9 2.095 -1.515 -0.285 -0.025 0.007 0.032
O10 1.508 -1.390 1.876 -0.033 -0.006 0.030
H11 -3.243 -0.578 0.522 0.007 -0.004 0.007
H12 -2.298 0.717 1.255 0.006 -0.005 0.006
H13 -2.349 0.550 -0.497 -0.020 -0.003 0.022
H14 -1.084 -1.389 1.331 0.148 -3.096 5.559
H15 -1.163 -1.674 -0.292 0.000 0.047 -0.093
H16 0.250 0.651 1.082 0.005 0.000 0.003
H17 0.279 -0.145 -1.757 -0.002 -0.004 0.003
H18 1.696 2.705 -2.442 0.005 0.007 -0.002
H19 2.253 -2.000 1.941 0.008 -0.009 0.004